# Calculated reaction enthalpies from bond strengths (isolated molecules, 298.15 K, bond dissociation enthalpies in kJ/mol, machine-learned potential, ±1.9 kJ/mol)

C=C(C)C(C)O + hydrogen bromide (Br) → bromomethane (CBr) + C=C(C)CO; broken C-C in C=C(C)C(C)O 307.0, Br-H in hydrogen bromide (Br) 364.7; formed C-Br in bromomethane (CBr) 293.5, C-H in C=C(C)CO 341.3; ΔH 671.7 - 634.8 = 36.9 kJ/mol

C=C(C)CC(O)C(N)=O + hydrogen chloride (Cl) → NCl + C=C(C)CC(O)C=O; broken N-C in C=C(C)CC(O)C(N)=O 425.6, Cl-H in hydrogen chloride (Cl) 431.1; formed N-Cl in NCl 256.4, C-H in C=C(C)CC(O)C=O 379.6; ΔH 856.7 - 636.0 = 220.7 kJ/mol

C=C(C)CC(O)Cl + ammonia (N) → NC(O)Cl + isobutene (C=C(C)C); broken C-C in C=C(C)CC(O)Cl 314.9, N-H in ammonia (N) 448.6; formed C-N in NC(O)Cl 377.0, C-H in isobutene (C=C(C)C) 372.2; ΔH 763.5 - 749.2 = 14.3 kJ/mol

C=CC(O)CS(C)(=O)=O + hydrogen chloride (Cl) → C=CC(Cl)CS(C)(=O)=O + water (O); broken C-O in C=CC(O)CS(C)(=O)=O 340.5, Cl-H in hydrogen chloride (Cl) 431.1; formed C-Cl in C=CC(Cl)CS(C)(=O)=O 283.3, O-H in water (O) 496.4; ΔH 771.6 - 779.7 = -8.1 kJ/mol

C=CCC(O)Br + hydrogen ([H][H]) → ethylene (C=C) + CC(O)Br; broken C-C in C=CCC(O)Br 417.5, H-H in hydrogen ([H][H]) 435.4; formed C-H in ethylene (C=C) 462.1, C-H in CC(O)Br 419.7; ΔH 852.9 - 881.8 = -28.9 kJ/mol

C=CCC(O)CB(O)O + methane (C) → CC(O)CB(O)O + propene (C=CC); broken C-C in C=CCC(O)CB(O)O 302.9, C-H in methane (C) 438.0; formed C-C in CC(O)CB(O)O 364.3, C-H in propene (C=CC) 365.6; ΔH 740.9 - 729.9 = 11.0 kJ/mol

C=CCC(O)CC=O + hydrogen ([H][H]) → propene (C=CC) + O=CCCO; broken C-C in C=CCC(O)CC=O 303.2, H-H in hydrogen ([H][H]) 435.4; formed C-H in propene (C=CC) 365.6, C-H in O=CCCO 397.6; ΔH 738.6 - 763.2 = -24.6 kJ/mol

C=CCC(O)CCC + bromine (BrBr) → C=CCC(O)Br + CCCBr; broken C-C in C=CCC(O)CCC 362.0, Br-Br in bromine (BrBr) 192.5; formed C-Br in C=CCC(O)Br 291.1, C-Br in CCCBr 298.8; ΔH 554.5 - 589.9 = -35.4 kJ/mol

C=CCC(O)CF + water (O) → OC(O)CF + propene (C=CC); broken C-C in C=CCC(O)CF 302.8, O-H in water (O) 496.4; formed C-O in OC(O)CF 410.6, C-H in propene (C=CC) 365.6; ΔH 799.2 - 776.2 = 23.0 kJ/mol